Reaction enthalpies from bond strengths (calculated, isolated molecules, 298.15 K, bond dissociation enthalpies in kJ/mol, from a machine-learned potential, ±2 kJ/mol)

CC(CC(=O)O)OC(=O)CN(C)C + [H][H] (hydrogen) → CC(CC(=O)O)OC=O + CN(C)C (trimethylamine); broken C-C in CC(CC(=O)O)OC(=O)CN(C)C 350, H-H in [H][H] (hydrogen) 435; formed C-H in CC(CC(=O)O)OC=O 414, C-H in CN(C)C (trimethylamine) 387; ΔH 785 - 801 = -16 kJ/mol